Computed geometry (isolated molecules, Å, at the energy minimum)

**N[C@H](N1CCC[C@H]2C[C@H](C=O)S[C@@H]21)S(=O)(=O)c1nnon1, C10H15N5O4S2**

Rotational constants (GHz): 0.377, 0.224, 0.191

36
N[C@H](N1CCC[C@H]2C[C@H](C=O)S[C@@H]21)S(=O)(=O)c1nnon1
N -0.8531 -2.9484 1.0858
C -0.8882 -1.9467 0.0605
N -0.5116 -0.6135 0.4415
C -1.0333 -0.1935 1.7568
C -0.7872 1.2905 1.9847
C 0.6950 1.6376 1.8628
C 1.1976 1.1156 0.5289
C 2.6728 1.2801 0.2154
C 2.9391 0.5115 -1.0881
C 2.6697 1.3527 -2.3119
O 3.4593 1.4860 -3.2124
S 1.7647 -0.8969 -1.1106
C 0.9288 -0.3776 0.4249
S -2.5638 -1.8750 -0.6717
O -2.7417 -3.0341 -1.4863
O -3.5195 -1.5284 0.3337
C -2.4251 -0.4763 -1.7589
N -1.6515 -0.4900 -2.9009
N -1.7556 0.6405 -3.4270
O -2.6124 1.4132 -2.6240
N -3.0111 0.6657 -1.5738
H -1.5971 -2.8263 1.7616
H -0.9220 -3.8777 0.6935
H -0.2721 -2.2670 -0.7801
H -2.1005 -0.4016 1.7831
H -0.5460 -0.7723 2.5533
H -1.1671 1.5592 2.9705
H -1.3577 1.8586 1.2471
H 0.8465 2.7149 1.9387
H 1.2596 1.1697 2.6751
H 0.6098 1.5838 -0.2678
H 2.9573 2.3285 0.1096
H 3.2770 0.8510 1.0167
H 3.9539 0.1276 -1.1532
H 1.6796 1.8436 -2.3402
H 1.4058 -0.9048 1.2628

**N[C@H](N1CCC[C@H]2C[C@@H](C=O)S[C@H]21)S(=O)(=O)c1nnon1, C10H15N5O4S2**

Rotational constants (GHz): 0.492, 0.187, 0.166

36
N[C@H](N1CCC[C@H]2C[C@@H](C=O)S[C@H]21)S(=O)(=O)c1nnon1
N 2.4700 1.5388 1.1248
C 1.6805 0.3710 1.3640
N 0.4173 0.3069 0.6927
C -0.3297 1.5647 0.5924
C -1.7599 1.2600 0.1860
C -1.7766 0.5403 -1.1548
C -0.9495 -0.7408 -1.0925
C -0.6970 -1.3730 -2.4571
C 0.4003 -0.5806 -3.1757
C -0.1103 0.4943 -4.1101
O -1.2639 0.6220 -4.4364
S 1.4390 0.2307 -1.9014
C 0.4361 -0.4903 -0.5039
S 1.3546 0.1720 3.1562
O 0.6149 1.2925 3.6462
O 2.5546 -0.2605 3.7974
C 0.2209 -1.2045 3.1239
N -1.1467 -1.1028 3.2869
N -1.6167 -2.2547 3.1575
O -0.5510 -3.1342 2.8962
N 0.5965 -2.4235 2.8890
H 2.0450 2.3724 1.5100
H 3.4025 1.4400 1.5028
H 2.2642 -0.5173 1.1197
H 0.1368 2.2294 -0.1435
H -0.3068 2.0449 1.5687
H -2.2243 0.6446 0.9598
H -2.3204 2.1927 0.1237
H -1.3766 1.2083 -1.9182
H -2.7936 0.2911 -1.4583
H -1.4604 -1.4529 -0.4377
H -0.3624 -2.4021 -2.3262
H -1.5994 -1.3796 -3.0678
H 1.0419 -1.2355 -3.7682
H 0.6668 1.1798 -4.4909
H 0.9033 -1.4442 -0.2553

**N[C@H](N1CCC[C@H]2C[C@@H](C=O)S[C@@H]21)S(=O)(=O)c1nnon1, C10H15N5O4S2**

Rotational constants (GHz): 0.397, 0.194, 0.179

36
N[C@H](N1CCC[C@H]2C[C@@H](C=O)S[C@@H]21)S(=O)(=O)c1nnon1
N 2.7012 0.7785 1.3974
C 1.3278 0.3994 1.5599
N 0.4580 0.6146 0.4361
C 0.6829 1.8985 -0.2575
C -0.4028 2.1512 -1.2924
C -0.4863 1.0109 -2.3043
C -0.6395 -0.2928 -1.5422
C -0.6481 -1.5801 -2.3431
C -0.6512 -2.7281 -1.3235
C 0.0485 -3.9488 -1.8645
O -0.4705 -5.0294 -1.9780
S 0.2842 -2.1276 0.1340
C 0.5082 -0.4538 -0.5574
S 0.6157 1.2627 3.0070
O 1.1891 0.6924 4.1839
O 0.6298 2.6761 2.7932
C -1.0816 0.7426 2.9364
N -1.4754 -0.5577 3.1753
N -2.7179 -0.5953 3.0340
O -3.1538 0.6981 2.7001
N -2.0814 1.5151 2.6448
H 2.8174 1.7838 1.3682
H 3.2745 0.4081 2.1434
H 1.2758 -0.6483 1.8584
H 0.6804 2.6921 0.4858
H 1.6637 1.8874 -0.7525
H -1.3607 2.2581 -0.7796
H -0.1915 3.0963 -1.7929
H -1.3231 1.1603 -2.9873
H 0.4261 0.9770 -2.9077
H -1.5547 -0.2453 -0.9427
H 0.2556 -1.6359 -2.9580
H -1.5095 -1.6598 -3.0051
H -1.6583 -2.9999 -1.0162
H 1.0997 -3.7753 -2.1615
H 1.4678 -0.4252 -1.0917

**CC(=O)N[C@]1(O)CS1, C4H7NO2S**

Rotational constants (GHz): 3.298, 1.136, 1.056

15
CC(=O)N[C@]1(O)CS1
C -0.7291 2.3635 0.2478
C -0.7767 0.9440 -0.2444
O -1.5642 0.5823 -1.1072
N 0.0991 0.0763 0.3370
C 0.2806 -1.2400 -0.1874
O -0.8806 -1.9005 -0.4311
C 1.4056 -2.0338 0.3079
S 1.6838 -1.4367 -1.3948
H -0.0720 2.4949 1.1036
H -0.3857 2.9941 -0.5698
H -1.7367 2.6743 0.5100
H 0.8486 0.4555 0.8882
H -1.4389 -1.2741 -0.9243
H 1.2194 -3.0946 0.3974
H 2.0468 -1.6052 1.0672